Calculated positions (nm), a relaxed molecule. Atoms in no particular order

24
C11H10O2S
C 0.0728 -0.1463 0.1965
C -0.0937 0.0167 0.1527
O -0.1954 0.2486 0.0302
C -0.0740 0.1996 -0.0078
C -0.1177 0.3800 -0.1329
H -0.1109 0.4594 -0.2051
H -0.1922 0.0494 0.1826
C 0.1673 -0.2915 -0.1388
H 0.1482 -0.0674 0.2027
H 0.2760 -0.1495 -0.0077
H -0.3133 0.4082 -0.0289
H 0.0048 -0.4222 -0.2086
C 0.0835 -0.2145 0.0639
H 0.0733 0.0474 0.0258
C -0.2201 0.3581 -0.0471
C 0.1879 -0.2097 -0.0243
C -0.0236 0.0816 0.0587
O -0.0565 -0.0933 0.2224
H 0.0725 0.2609 -0.1563
C -0.0220 0.2767 -0.1073
C 0.0471 -0.3560 -0.1350
H 0.0896 -0.2167 0.2778
S -0.0408 -0.3186 0.0071
H 0.2374 -0.3009 -0.2202

Bonds of each atom but hydrogen, with their lengths:
C1: H9 0.1093, C13 0.1495, O18 0.1421, H22 0.1088
C2: H7 0.1080, C17 0.1340, O18 0.1354
O3: C4 0.1363, C15 0.1363
C4: O3 0.1363, C17 0.1445, C20 0.1362
C5: H6 0.1075, C15 0.1354, C20 0.1431
C8: C16 0.1422, C21 0.1365, H24 0.1078
C13: C1 0.1495, C16 0.1368, S23 0.1718
C15: O3 0.1363, C5 0.1354, H11 0.1074
C16: C8 0.1422, H10 0.1080, C13 0.1368
C17: C2 0.1340, C4 0.1445, H14 0.1079
O18: C1 0.1421, C2 0.1354
C20: C4 0.1362, C5 0.1431, H19 0.1076
C21: C8 0.1365, H12 0.1077, S23 0.1712
S23: C13 0.1718, C21 0.1712

Double bond: C2=C17
Aromatic bonds: O3:C4, O3:C15, C4:C20, C5:C15, C5:C20, C8:C16, C8:C21, C13:C16, C13:S23, C21:S23

SMILES: C(=C\c1ccco1)/OCc1cccs1

Atoms in the order of the SMILES: C2, C17, C4, C20, C5, C15, O3, O18, C1, C13, C16, C8, C21, S23